Enthalpies of isomers of C12H18N4O2S (calculated, isolated molecules, 298.15 K, ±1.2 kJ/mol)

isomer: enthalpy above the lowest of these (kJ/mol)
CO[C@H]1SCN[C@@H](CCc2cnccn2)[C@H]1/C=N/O: 10.9
CO[C@H]1SCN[C@H](CCc2cnccn2)[C@H]1/C=N\O: 1.9
CO[C@H]1SCN[C@H](CCc2cnccn2)[C@@H]1/C=N/O: 0.0
CO[C@H]1SCN[C@H](CCc2cnccn2)[C@H]1/C=N/O: 1.1